Calculated positions (Å), molecules relaxed and distorted. Atoms in the order of the SMILES, hydrogens last

C=C[C@H](C=O)/C=C/Br

Relaxed:
atom x y z
C1 0.567 -2.105 -0.620
C2 -0.169 -1.112 -0.126
C3 0.400 0.159 0.438
C4 0.216 0.147 1.949
O5 -0.327 1.015 2.581
C6 -0.162 1.414 -0.168
C7 -0.756 1.433 -1.354
Br8 -1.436 3.017 -2.112
H9 0.111 -3.011 -0.990
H10 1.646 -2.032 -0.672
H11 -1.249 -1.203 -0.090
H12 1.488 0.135 0.289
H13 0.632 -0.747 2.446
H14 -0.064 2.322 0.411
H15 -0.896 0.566 -1.980

5479 meV higher:
atom x y z
C1 0.616 -2.006 -0.602
C2 0.027 -1.123 -0.144
C3 0.522 0.083 0.487
C4 0.331 0.138 1.942
O5 -0.458 1.174 2.650
C6 -0.143 1.420 -0.263
C7 -0.772 1.402 -1.257
Br8 -1.320 2.987 -2.139
H9 0.018 -2.871 -0.909
H10 1.609 -2.207 -0.649
H11 -1.300 -1.272 -0.137
H12 1.662 0.242 0.246
H13 0.655 -0.760 2.446
H14 -0.204 2.286 0.429
H15 -0.747 0.655 -2.051

CC(=O)OCC[C@H](Cl)c1ccccc1

477 meV higher:
atom x y z
C1 -1.951 0.069 3.402
C2 -1.470 1.041 2.324
O3 -2.166 1.904 1.813
O4 -0.252 0.749 1.952
C5 0.296 1.521 0.830
C6 1.723 1.115 0.581
C7 1.738 -0.368 0.156
Cl8 3.426 -0.802 -0.133
C9 0.893 -0.656 -1.008
C10 -0.271 -1.488 -0.868
C11 -1.097 -1.705 -1.947
C12 -0.769 -1.209 -3.193
C13 0.330 -0.407 -3.377
C14 1.203 -0.197 -2.265
H15 -1.951 -0.922 3.055
H16 -1.199 0.112 4.237
H17 -2.920 0.420 3.760
H18 0.223 2.605 1.140
H19 -0.389 1.433 0.033
H20 2.318 1.238 1.457
H21 2.080 1.713 -0.247
H22 1.419 -1.003 0.987
H23 -0.475 -1.884 0.097
H24 -1.986 -2.356 -1.849
H25 -1.441 -1.368 -4.040
H26 0.614 0.015 -4.337
H27 2.073 0.384 -2.396

Relaxed:
atom x y z
C1 -1.941 0.108 3.416
C2 -1.498 1.020 2.311
O3 -2.162 1.885 1.805
O4 -0.233 0.744 1.936
C5 0.267 1.555 0.858
C6 1.678 1.095 0.568
C7 1.738 -0.374 0.165
Cl8 3.462 -0.806 -0.134
C9 0.894 -0.693 -1.036
C10 -0.249 -1.473 -0.881
C11 -1.086 -1.724 -1.964
C12 -0.783 -1.195 -3.211
C13 0.361 -0.417 -3.374
C14 1.193 -0.166 -2.292
H15 -1.978 -0.916 3.048
H16 -1.226 0.140 4.234
H17 -2.924 0.410 3.759
H18 0.249 2.600 1.161
H19 -0.386 1.436 -0.004
H20 2.310 1.248 1.442
H21 2.078 1.705 -0.243
H22 1.430 -0.997 1.000
H23 -0.484 -1.884 0.094
H24 -1.970 -2.331 -1.832
H25 -1.430 -1.389 -4.055
H26 0.603 -0.009 -4.345
H27 2.091 0.424 -2.424